Electron affinities of radicals, calculated (gas phase, 298.15 K, machine-learned potential, ±0.5 kcal/mol):

radical: anion | electron affinity (kcal/mol)
N#C[CH]NCO: N#C[CH-]NCO | 32.3
COCOC(=O)[C](O)Br: COCOC(=O)[C-](O)Br | 39.6
C=CC=CC(=O)[C]1CCC1: C=CC=CC(=O)[C-]1CCC1 | 41.7
N#CC[N]CO: N#CC[N-]CO | 46.8
N#CCNC[O]: N#CCNC[O-] | 60.8
O=C(NC[N+](=O)[O-])[C](CCO)C(F)(F)F: O=C(NC[N+](=O)[O-])[C-](CCO)C(F)(F)F | 66.3
[CH2]S(=O)(=O)C(O)(C#N)CCC: [CH2-]S(=O)(=O)C(O)(C#N)CCC | 69.5
CC(=O)[N]N(C(=O)O)C1CCC1: CC(=O)[N-]N(C(=O)O)C1CCC1 | 71.2
[C]#Cc1ccc2ccc(C#N)cc2n1: [C-]#Cc1ccc2ccc(C#N)cc2n1 | 89.2
CC(=O)NN(C([O])=O)C1CCC1: CC(=O)NN(C(=O)[O-])C1CCC1 | 89.6
O=C([N]C[N+](=O)[O-])C(CCO)C(F)(F)F: O=C([N-]C[N+](=O)[O-])C(CCO)C(F)(F)F | 96.3